Tautomers (calculated, isolated molecules, 298.15 K, ±2 kJ/mol)

tautomer A: tautomer B | ΔH (A to B) (kJ/mol) | ΔG (A to B) (kJ/mol)
- O=[N+]([O-])c1nc(O)c[nH]1: O=C1CN=C([N+](=O)[O-])N1 | -5 | -7
- O=[N+]([O-])c1nc(O)c[nH]1: O=[N+]([O-])c1ncc(O)[nH]1 | 18 | 17
- O=[N+]([O-])c1nc(O)c[nH]1: O=C1CNC([N+](=O)[O-])=N1 | 22 | 20
- O=[N+]([O-])c1nc(O)c[nH]1: O=[N+]([O-])C1=NCC(O)=N1 | 46 | 45
- CSCOC(=O)C(N)NC(C)=O: CSCOC(O)C(=N)N=C(C)O | 81 | 85
- CSCOC(=O)C(N)NC(C)=O: C=C(O)NC(N)C(=O)OCSC | 100 | 106
- CSCOC(=O)C(N)NC(C)=O: CSCOC(O)=C(N)N=C(C)O | 110 | 115
- CSCOC(=O)C(N)NC(C)=O: CSCOC(O)C(=N)NC(C)=O | 45 | 47